**Reaction energies, computed (isolated molecules, 298.15 K, ±0.04 eV)**

reaction	type	ΔH (eV)
CC(=O)c1cccc(S(=O)(=O)NCN(C)C)c1 + chlorine, ClCl → CC(=O)c1ccc(Cl)c(S(=O)(=O)NCN(C)C)c1 + hydrogen chloride, Cl	chlorination of the aromatic ring	-1.151
CC(=O)c1cccc(S(=O)(=O)NCN(C)C)c1 + methylamine, CN → CN=C(C)c1cccc(S(=O)(=O)NCN(C)C)c1 + water, O	imine formation with methylamine	0.022
CC(=O)c1cccc(S(=O)(=O)NCN(C)C)c1 + methanol, CO → COC(C)(O)c1cccc(S(=O)(=O)NCN(C)C)c1	addition of methanol to the carbonyl group	-0.286
CC(=O)c1cccc(S(=O)(=O)NCN(C)C)c1 + nitric acid, O[N+](=O)[O-] → CC(=O)c1ccc([N+](=O)[O-])c(S(=O)(=O)NCN(C)C)c1 + water, O	nitration of the aromatic ring with nitric acid	-1.088
CC(=O)c1cccc(S(=O)(=O)NCN)c1 + hydrogen cyanide, C#N → CC(O)(C#N)c1cccc(S(=O)(=O)NCN)c1	addition of hydrogen cyanide to the carbonyl group	-0.308
CC(=O)c1cccc(S(=O)(=O)NCN)c1 + chlorine, ClCl → CC(=O)c1cccc(S(=O)(=O)NCN)c1Cl + hydrogen chloride, Cl	chlorination of the aromatic ring	-0.919
CC(=O)c1cccc(S(=O)(=O)NCN)c1 + methylamine, CN → CN=C(C)c1cccc(S(=O)(=O)NCN)c1 + water, O	imine formation with methylamine	-0.029
CC(=O)c1cccc(S(=O)(=O)NCN)c1 + chlorine, ClCl → CC(=O)c1cccc(S(=O)(=O)NC(N)Cl)c1 + hydrogen chloride, Cl	chlorination of a saturated carbon	-1.427
CC(=O)c1cccc(S(=O)(=O)NCO)c1 → CC(=O)c1cccc(S(=O)(=O)NC=O)c1 + hydrogen, [H][H]	loss of hydrogen from the alcohol	0.499
CC(=O)c1cccc(S(=O)(=O)NCO)c1 + methane, C → ethane, CC + O=Cc1cccc(S(=O)(=O)NCO)c1	exchange of groups with methane	0.405
CC(=O)c1cccc(S(=O)(=O)NCO)c1 + hydrogen cyanide, C#N → CC(O)(C#N)c1cccc(S(=O)(=O)NCO)c1	addition of hydrogen cyanide to the carbonyl group	-0.322
CC(=O)c1cccc(S(=O)(=O)NCO)c1 + chlorine, ClCl → CC(=O)c1cc(S(=O)(=O)NCO)ccc1Cl + hydrogen chloride, Cl	chlorination of the aromatic ring	-1.048
CC(C)(C)CNS(=O)(=O)c1cccc(C(=O)O)c1 + methane, C → Cc1cccc(S(=O)(=O)NCC(C)(C)C)c1 + formic acid, O=CO	exchange of groups with methane	0.384
CC(C)(C)CNS(=O)(=O)c1cccc(C(=O)O)c1 + chlorine, ClCl → CC(C)(C)CNS(=O)(=O)c1cc(C(=O)O)ccc1Cl + hydrogen chloride, Cl	chlorination of the aromatic ring	-1.162
CC(C)(C)CNS(=O)(=O)c1cccc(C(=O)O)c1 + chlorine, ClCl → CC(C)(CCl)CNS(=O)(=O)c1cccc(C(=O)O)c1 + hydrogen chloride, Cl	chlorination of a saturated carbon	-1.262
CC(C)(C)CNS(=O)(=O)c1cccc(C(=O)O)c1 + methylamine, CN → CNC(=O)c1cccc(S(=O)(=O)NCC(C)(C)C)c1 + water, O	condensation of the acid with methylamine	-0.290
CC(C)(C)CNS(=O)(=O)c1cccc(C2CC2)c1 + chlorine, ClCl → CC(C)(C)CNS(=O)(=O)c1cc(C2CC2)ccc1Cl + hydrogen chloride, Cl	chlorination of the aromatic ring	-1.186
CC(C)(C)CNS(=O)(=O)c1cccc(C2CC2)c1 + methane, C → isobutane, CC(C)C + CCNS(=O)(=O)c1cccc(C2CC2)c1	exchange of groups with methane	0.239
CC(C)(C)CNS(=O)(=O)c1cccc(C2CC2)c1 + nitric acid, O[N+](=O)[O-] → CC(C)(C)CNS(=O)(=O)c1cccc(C2CC2)c1[N+](=O)[O-] + water, O	nitration of the aromatic ring with nitric acid	-1.069
CC(C)(C)CNS(=O)(=O)c1cccc(C2CC2)c1 + chlorine, ClCl → CC(C)(C)CNS(=O)(=O)c1cc(Cl)cc(C2CC2)c1 + hydrogen chloride, Cl	chlorination of the aromatic ring	-1.258
CC(C)(C)CNS(=O)(=O)c1cccc(C=O)c1 + chlorine, ClCl → CC(C)(C)C(Cl)NS(=O)(=O)c1cccc(C=O)c1 + hydrogen chloride, Cl	chlorination of a saturated carbon	-1.380
CC(C)(C)CNS(=O)(=O)c1cccc(C=O)c1 + water, O → CC(C)(C)CNS(=O)(=O)c1cccc(C(O)O)c1	hydration of the carbonyl group	-0.174
CC(C)(C)CNS(=O)(=O)c1cccc(C=O)c1 + hydrogen peroxide, OO → CC(C)(C)CNS(=O)(=O)c1cccc(C(=O)O)c1 + water, O	oxidation of the C(=O)-H group with hydrogen peroxide	-3.784
CC(C)(C)CNS(=O)(=O)c1cccc(C=O)c1 + nitric acid, O[N+](=O)[O-] → CC(C)(C)CNS(=O)(=O)c1cc(C=O)cc([N+](=O)[O-])c1 + water, O	nitration of the aromatic ring with nitric acid	-1.167
CC(C)(C)CNS(=O)(=O)c1cccc(CN)c1 + chlorine, ClCl → CC(C)(CCl)CNS(=O)(=O)c1cccc(CN)c1 + hydrogen chloride, Cl	chlorination of a saturated carbon	-1.275
CC(C)(C)CNS(=O)(=O)c1cccc(CN)c1 + methane, C → methylamine, CN + Cc1cccc(S(=O)(=O)NCC(C)(C)C)c1	exchange of groups with methane	0.182
CC(C)(C)CNS(=O)(=O)c1cccc(CN)c1 + nitric acid, O[N+](=O)[O-] → CC(C)(C)CNS(=O)(=O)c1cccc(CN)c1[N+](=O)[O-] + water, O	nitration of the aromatic ring with nitric acid	-1.085
CC(C)(C)CNS(=O)(=O)c1cccc(CN)c1 + chlorine, ClCl → CC(C)(C)CNS(=O)(=O)c1cc(CN)ccc1Cl + hydrogen chloride, Cl	chlorination of the aromatic ring	-1.183
CC(C)(C)CNS(=O)(=O)c1cccc([N+](=O)[O-])c1 + chlorine, ClCl → CC(C)(C)C(Cl)NS(=O)(=O)c1cccc([N+](=O)[O-])c1 + hydrogen chloride, Cl	chlorination of a saturated carbon	-1.375
CC(C)(C)CNS(=O)(=O)c1cccc([N+](=O)[O-])c1 + nitric acid, O[N+](=O)[O-] → CC(C)(C)CNS(=O)(=O)c1cc([N+](=O)[O-])ccc1[N+](=O)[O-] + water, O	nitration of the aromatic ring with nitric acid	-0.980
CC(C)(C)CNS(=O)(=O)c1cccc([N+](=O)[O-])c1 + methane, C → neopentane, CC(C)(C)C + CNS(=O)(=O)c1cccc([N+](=O)[O-])c1	exchange of groups with methane	0.242
CC(C)(C)CNS(=O)(=O)c1cccc([N+](=O)[O-])c1 + nitric acid, O[N+](=O)[O-] → CC(C)(C)CNS(=O)(=O)c1ccc([N+](=O)[O-])c([N+](=O)[O-])c1 + water, O	nitration of the aromatic ring with nitric acid	-0.772